Conformers (computed, gas phase, atoms numbered as in the SMILES, hydrogens last, from a machine-learned potential, ±0.1 kcal/mol)

**COc1nc2ccc(S(C)(=O)=O)cc2[nH]1**

conformer  shape                               energy above the lowest (kcal/mol)
1          C1-O2-C3-N4 -1°; C7-C8-S9-C10 -85°  0.00
2          C1-O2-C3-N4 179°; C7-C8-S9-C10 80°  6.35

**O=C(C[C@@H]1CO1)OC[SiH3]**

conformer  shape                                                                   energy above the lowest (kcal/mol)
1          O1-C2-C3-C4 0°; C2-C3-C4-C5 -94°; O1-C2-O7-C8 0°; C2-O7-C8-Si9 -179°    0.00
2          O1-C2-C3-C4 -76°; C2-C3-C4-C5 36°; O1-C2-O7-C8 5°; C2-O7-C8-Si9 83°     0.01
3          O1-C2-C3-C4 -1°; C2-C3-C4-C5 -96°; O1-C2-O7-C8 1°; C2-O7-C8-Si9 88°     0.35
4          O1-C2-C3-C4 3°; C2-C3-C4-C5 -96°; O1-C2-O7-C8 0°; C2-O7-C8-Si9 -86°     0.37
5          O1-C2-C3-C4 -143°; C2-C3-C4-C5 141°; O1-C2-O7-C8 1°; C2-O7-C8-Si9 177°  0.52

**O=COB(O)/C(=N/O)c1ccccn1**

conformer  shape                                                                                                                                                     energy above the lowest (kcal/mol)
1          O1-C2-O3-B4 180°; C2-O3-B4-O5 1°; O3-B4-O5-H16 180°; O3-B4-C6-N7 -180°; C6-N7-O8-H17 0°; hydrogen bond O5-H···N7 2.09 Å; hydrogen bond O8-H···N14 1.65 Å  0.00
2          O1-C2-O3-B4 -23°; C2-O3-B4-O5 154°; O3-B4-O5-H16 -180°; O3-B4-C6-N7 162°; C6-N7-O8-H17 -178°                                                              4.77
3          O1-C2-O3-B4 172°; C2-O3-B4-O5 -7°; O3-B4-O5-H16 -176°; O3-B4-C6-N7 163°; C6-N7-O8-H17 -177°                                                               5.72
4          O1-C2-O3-B4 -177°; C2-O3-B4-O5 175°; O3-B4-O5-H16 -4°; O3-B4-C6-N7 -88°; C6-N7-O8-H17 -179°                                                               6.66
5          O1-C2-O3-B4 166°; C2-O3-B4-O5 167°; O3-B4-O5-H16 -177°; O3-B4-C6-N7 151°; C6-N7-O8-H17 -177°                                                              7.53

**O=COB(O)/C(=N\O)c1ccccn1**

conformer  shape                                                                                                                       energy above the lowest (kcal/mol)
1          O1-C2-O3-B4 25°; C2-O3-B4-O5 -148°; O3-B4-O5-H16 175°; O3-B4-C6-N7 34°; C6-N7-O8-H17 180°; hydrogen bond O5-H···N14 1.87 Å  0.00
2          O1-C2-O3-B4 -16°; C2-O3-B4-O5 173°; O3-B4-O5-H16 -174°; O3-B4-C6-N7 124°; C6-N7-O8-H17 -178°                                2.77
3          O1-C2-O3-B4 5°; C2-O3-B4-O5 -176°; O3-B4-O5-H16 3°; O3-B4-C6-N7 91°; C6-N7-O8-H17 -180°                                     2.78
4          O1-C2-O3-B4 -3°; C2-O3-B4-O5 176°; O3-B4-O5-H16 177°; O3-B4-C6-N7 -98°; C6-N7-O8-H17 178°                                   2.86

**ON(CCCc1ccccc1)c1cccnc1**

conformer  shape                                                                                      energy above the lowest (kcal/mol)
1          H18-O1-N2-C3 -121°; O1-N2-C3-C4 69°; N2-C3-C4-C5 57°; C3-C4-C5-C6 56°; C4-C5-C6-C7 70°     0.00
2          H18-O1-N2-C3 123°; O1-N2-C3-C4 -69°; N2-C3-C4-C5 -56°; C3-C4-C5-C6 -57°; C4-C5-C6-C7 108°  0.24
3          H18-O1-N2-C3 114°; O1-N2-C3-C4 64°; N2-C3-C4-C5 172°; C3-C4-C5-C6 -61°; C4-C5-C6-C7 117°   1.11
4          H18-O1-N2-C3 115°; O1-N2-C3-C4 63°; N2-C3-C4-C5 168°; C3-C4-C5-C6 -63°; C4-C5-C6-C7 -66°   1.25
5          H18-O1-N2-C3 -121°; O1-N2-C3-C4 72°; N2-C3-C4-C5 177°; C3-C4-C5-C6 -61°; C4-C5-C6-C7 109°  1.34

**CC(C)(C)CNC(=O)CC=O**

conformer  shape                                                                                                                      energy above the lowest (kcal/mol)
1          C1-C2-C5-N6 180°; C2-C5-N6-C7 102°; C5-N6-C7-O8 2°; N6-C7-C9-C10 11°; C7-C9-C10-O11 -8°; hydrogen bond N6-H···O11 1.95 Å   0.00
2          C1-C2-C5-N6 60°; C2-C5-N6-C7 101°; C5-N6-C7-O8 -1°; N6-C7-C9-C10 -13°; C7-C9-C10-O11 11°; hydrogen bond N6-H···O11 1.95 Å  0.10
3          C1-C2-C5-N6 60°; C2-C5-N6-C7 -102°; C5-N6-C7-O8 -1°; N6-C7-C9-C10 -121°; C7-C9-C10-O11 134°                                1.18